# Conformers (calculated, isolated molecules, atoms numbered as in the SMILES, hydrogens last, ±0.1 kcal/mol)

## C=C[C@H]1CCC[C@@H](C(N)=O)O1

| conformer | shape | energy above the lowest (kcal/mol) |
| --- | --- | --- |
| 1 | C1-C2-C3-C4 115°; C6-C7-C8-N9 122°; C7-C8-N9-H23 178°; C2 on C3 equatorial; C8 on C7 equatorial | 0.00 |
| 2 | C1-C2-C3-C4 -121°; C6-C7-C8-N9 120°; C7-C8-N9-H23 177°; C2 on C3 equatorial; C8 on C7 equatorial | 0.15 |
| 3 | C1-C2-C3-C4 10°; C6-C7-C8-N9 119°; C7-C8-N9-H23 2°; C2 on C3 equatorial; C8 on C7 equatorial | 0.48 |
| 4 | C1-C2-C3-C4 -127°; C6-C7-C8-N9 118°; C7-C8-N9-H23 3° | 5.14 |
| 5 | C1-C2-C3-C4 14°; C6-C7-C8-N9 120°; C7-C8-N9-H23 176° | 5.61 |

## CC(=O)C/C=C\C=N/CC(C)=O

| conformer | shape | energy above the lowest (kcal/mol) |
| --- | --- | --- |
| 1 | C1-C2-C4-C5 172°; C2-C4-C5-C6 114°; C5-C6-C7-N8 -71°; C7-N8-C9-C10 115°; N8-C9-C10-C11 164° | 0.00 |
| 2 | C1-C2-C4-C5 170°; C2-C4-C5-C6 -145°; C5-C6-C7-N8 178°; C7-N8-C9-C10 -167°; N8-C9-C10-C11 -19° | 1.54 |
| 3 | C1-C2-C4-C5 -176°; C2-C4-C5-C6 139°; C5-C6-C7-N8 -179°; C7-N8-C9-C10 -174°; N8-C9-C10-C11 -21° | 1.58 |
| 4 | C1-C2-C4-C5 -86°; C2-C4-C5-C6 107°; C5-C6-C7-N8 -179°; C7-N8-C9-C10 -169°; N8-C9-C10-C11 -25° | 1.72 |
| 5 | C1-C2-C4-C5 -85°; C2-C4-C5-C6 107°; C5-C6-C7-N8 -174°; C7-N8-C9-C10 -82°; N8-C9-C10-C11 -62° | 1.91 |

## CC(=O)C/C=C\C=N\CC(C)=O

| conformer | shape | energy above the lowest (kcal/mol) |
| --- | --- | --- |
| 1 | C1-C2-C4-C5 170°; C2-C4-C5-C6 -142°; C5-C6-C7-N8 -179°; C7-N8-C9-C10 -126°; N8-C9-C10-C11 -31° | 0.00 |
| 2 | C1-C2-C4-C5 -85°; C2-C4-C5-C6 109°; C5-C6-C7-N8 -179°; C7-N8-C9-C10 -127°; N8-C9-C10-C11 -36° | 0.04 |
| 3 | C1-C2-C4-C5 -174°; C2-C4-C5-C6 133°; C5-C6-C7-N8 179°; C7-N8-C9-C10 125°; N8-C9-C10-C11 28° | 0.07 |
| 4 | C1-C2-C4-C5 76°; C2-C4-C5-C6 78°; C5-C6-C7-N8 180°; C7-N8-C9-C10 -128°; N8-C9-C10-C11 -24° | 0.13 |

## O=C(O)n1nc(F)c(Cl)n1

| conformer | shape | energy above the lowest (kcal/mol) |
| --- | --- | --- |
| 1 | O1-C2-O3-H11 180°; O1-C2-N4-N5 0°; hydrogen bond O3-H···N10 2.01 Å | 0.00 |
| 2 | O1-C2-O3-H11 0°; O1-C2-N4-N5 1° | 1.27 |
| 3 | O1-C2-O3-H11 0°; O1-C2-N4-N5 179° | 1.30 |